**Reaction enthalpies from bond strengths, calculated (isolated molecules, 298.15 K, bond dissociation enthalpies in kJ/mol, ±2 kJ/mol)**

CN(C=O)CCC(=O)O + hydrogen peroxide (OO) → O=C(O)O + CN(C=O)CCO; broken C-C in CN(C=O)CCC(=O)O 395.3, O-O in hydrogen peroxide (OO) 209.5; formed C-O in O=C(O)O 465.2, C-O in CN(C=O)CCO 401.8; ΔH 604.8 - 867.0 = -262.2 kJ/mol